Vibrations (computed, gas phase, harmonic):

**CO[C@H]1C[C@@H]1SC, C5H10OS**

Harmonic vibrations (cm^-1): 70, 108, 129, 169, 194, 236, 291, 360, 427, 476, 720, 752, 819, 906, 947, 974, 988, 1010, 1061, 1079, 1105, 1128, 1175, 1187, 1236, 1254, 1280, 1354, 1402, 1471, 1474, 1489, 1495, 1500, 1515, 3003, 3040, 3063, 3118, 3127, 3144, 3147, 3152, 3156, 3252
Zero-point energy: 377 kJ/mol
Entropy at 298.15 K (vibrations below 60 cm^-1 counted as 60): 383.1 J/(mol K)
Rotational constants (GHz): 3.481, 1.467, 1.098

**CO[C@H]1C[C@@H]1[SiH3], C4H10OSi**

Harmonic vibrations (cm^-1): 100, 119, 136, 182, 222, 289, 407, 476, 606, 647, 742, 815, 884, 933, 960, 964, 972, 998, 1045, 1069, 1105, 1134, 1177, 1187, 1237, 1254, 1284, 1410, 1475, 1500, 1500, 1515, 2240, 2244, 2248, 3005, 3066, 3106, 3144, 3147, 3154, 3240
Zero-point energy: 341 kJ/mol
Entropy at 298.15 K (vibrations below 60 cm^-1 counted as 60): 363.2 J/(mol K)
Rotational constants (GHz): 5.435, 1.626, 1.357

**CO[C@H]1C[C@@H]1c1ccc(Cl)cc1, C10H11ClO**

Harmonic vibrations (cm^-1): 8, 64, 86, 118, 180, 202, 224, 297, 321, 373, 416, 436, 454, 490, 519, 640, 657, 728, 787, 826, 841, 846, 917, 957, 966, 983, 993, 1035, 1058, 1078, 1096, 1120, 1123, 1134, 1171, 1187, 1194, 1225, 1241, 1264, 1303, 1324, 1346, 1420, 1430, 1473, 1500, 1503, 1514, 1535, 1616, 1648, 3001, 3060, 3112, 3146, 3152, 3153, 3177, 3190, 3212, 3213, 3248
Zero-point energy: 488 kJ/mol
Entropy at 298.15 K (vibrations below 60 cm^-1 counted as 60): 443.2 J/(mol K)
Rotational constants (GHz): 2.393, 0.340, 0.306